## Conformers (computed, isolated molecules, atoms numbered as in the SMILES, hydrogens last, ±0.004 eV)

### CC(=O)NC(=O)CC(=O)c1ccc(Cl)cc1

conformer  shape                                                                                                                 energy above the lowest (eV)
1          C1-C2-N4-C5 -2°; C2-N4-C5-O6 0°; N4-C5-C7-C8 60°; C5-C7-C8-O9 -92°; C7-C8-C10-C11 -10°                                0.000
2          C1-C2-N4-C5 -174°; C2-N4-C5-O6 179°; N4-C5-C7-C8 69°; C5-C7-C8-O9 12°; C7-C8-C10-C11 -180°                            0.008
3          C1-C2-N4-C5 -172°; C2-N4-C5-O6 179°; N4-C5-C7-C8 68°; C5-C7-C8-O9 13°; C7-C8-C10-C11 177°                             0.008
4          C1-C2-N4-C5 3°; C2-N4-C5-O6 0°; N4-C5-C7-C8 -16°; C5-C7-C8-O9 11°; C7-C8-C10-C11 -6°; hydrogen bond N4-H···O9 1.89 Å  0.040

### NS(=O)(=O)[C@@H]1CCCN[C@@H]1CCc1ccco1

conformer  shape                                                                                                                                                                        energy above the lowest (eV)
1          H18-N1-S2-O3 -132°; N1-S2-C5-C6 -47°; N9-C10-C11-C12 64°; C10-C11-C12-C13 60°; C11-C12-C13-C14 -115°; S2 on C5 axial; C11 on C10 equatorial                                  0.000
2          H18-N1-S2-O3 26°; N1-S2-C5-C6 72°; N9-C10-C11-C12 87°; C10-C11-C12-C13 -56°; C11-C12-C13-C14 111°; S2 on C5 axial; C11 on C10 equatorial; hydrogen bond N1-H···N9 2.13 Å     0.020
3          H18-N1-S2-O3 -3°; N1-S2-C5-C6 -156°; N9-C10-C11-C12 170°; C10-C11-C12-C13 -54°; C11-C12-C13-C14 119°; S2 on C5 axial; C11 on C10 equatorial; hydrogen bond N9-H···O3 2.23 Å  0.022
4          H18-N1-S2-O3 129°; N1-S2-C5-C6 -157°; N9-C10-C11-C12 66°; C10-C11-C12-C13 -178°; C11-C12-C13-C14 -5°; S2 on C5 axial; C11 on C10 equatorial; hydrogen bond N9-H···O4 2.25 Å  0.046
5          H18-N1-S2-O3 -8°; N1-S2-C5-C6 -47°; N9-C10-C11-C12 66°; C10-C11-C12-C13 -178°; C11-C12-C13-C14 -113°; S2 on C5 axial; C11 on C10 equatorial                                  0.071

### Nc1cc(OC(F)(F)F)n[nH]1

conformer  shape                                                  energy above the lowest (eV)
1          H12-N1-C2-C3 -2°; C3-C4-O5-C6 178°; C4-O5-C6-F7 -180°  0.000
2          H12-N1-C2-C3 1°; C3-C4-O5-C6 -6°; C4-O5-C6-F7 62°      0.001

### CC(=O)C[C@@H](CN)Cc1ccc(C(F)(F)F)cc1

conformer  shape                                                                                       energy above the lowest (eV)
1          C1-C2-C4-C5 -149°; C2-C4-C5-C6 79°; C4-C5-C6-N7 -49°; C5-C6-N7-H27 -62°; C4-C5-C8-C9 62°    0.000
2          C1-C2-C4-C5 81°; C2-C4-C5-C6 50°; C4-C5-C6-N7 57°; C5-C6-N7-H27 164°; C4-C5-C8-C9 176°      0.018
3          C1-C2-C4-C5 85°; C2-C4-C5-C6 54°; C4-C5-C6-N7 54°; C5-C6-N7-H27 -82°; C4-C5-C8-C9 58°       0.030
4          C1-C2-C4-C5 -174°; C2-C4-C5-C6 72°; C4-C5-C6-N7 -169°; C5-C6-N7-H27 -169°; C4-C5-C8-C9 65°  0.036
5          C1-C2-C4-C5 123°; C2-C4-C5-C6 -67°; C4-C5-C6-N7 59°; C5-C6-N7-H27 65°; C4-C5-C8-C9 64°      0.057

### CN(C)c1cccc2cc(C(F)(F)F)ccc12

conformer  shape                                  energy above the lowest (eV)
1          C1-N2-C4-C5 19°; C9-C10-C11-F12 121°   0.000
2          C1-N2-C4-C5 110°; C9-C10-C11-F12 115°  0.207

### N#Cc1ccc(-c2cc(C(N)=O)no2)cc1

conformer  shape                                                        energy above the lowest (eV)
1          C5-C6-C7-C8 -179°; C8-C9-C10-N11 180°; C9-C10-N11-H20 0°     0.000
2          C5-C6-C7-C8 -175°; C8-C9-C10-N11 -30°; C9-C10-N11-H20 -172°  0.297